Proton affinities of CSC(N)C(=O)NCNC(C)=O, computed (gas phase, 298.15 K, from a machine-learned potential, ±0.02 eV)

ion formed,atom,proton affinity (eV)
CSC([NH3+])C(=O)NCNC(C)=O,N,9.953
CSC(N)C(=O)NCNC(C)=[OH+],O,9.881
CSC(N)C(=[OH+])NCNC(C)=O,O,9.665
C[SH+]C(N)C(=O)NCNC(C)=O,S,9.032